# Reaction energies, calculated (gas phase, 298.15 K, ±2 kJ/mol)

reaction	type	reaction enthalpy (kJ/mol)
OC1CCCC2CCC12 ⇌ O=C1CCCC2CCC12 + [H][H] (hydrogen)	loss of hydrogen from the alcohol	55
CC=CF + Br (hydrogen bromide) ⇌ CC(Br)CF	addition of hydrogen bromide to the C=C bond	-70
C=CCCCS(C)=O + C=CC=C (1,3-butadiene) ⇌ CS(=O)CCCC1CC=CCC1	Diels-Alder reaction with 1,3-butadiene	-163